Distorted molecules, computed positions (Å), relaxed positions (Å), forces (kcal/mol/Å, ±0.2) and work on the way back, half of force times distance (kcal/mol). Atoms in the order of the SMILES, hydrogens last

## COC(=O)BC[C@@H]1CO1

18
positions, relaxed positions, forces, work
C 1.248 -1.324 2.550 1.222 -1.326 2.528 32.9 0.6 -42.1 0.0
O 0.581 -1.691 1.184 0.576 -1.589 1.273 -18.1 72.3 82.7 7.4
C -0.543 -0.854 1.088 -0.505 -0.846 1.034 12.7 -85.3 -136.7 3.6
O -1.046 -0.070 1.800 -0.970 -0.049 1.826 0.3 33.3 60.6 1.1
B -1.239 -1.055 -0.443 -1.255 -1.007 -0.339 29.1 14.4 100.0 5.3
C -1.051 0.047 -1.393 -1.109 0.088 -1.442 -30.2 89.7 -37.1 3.6
C -0.271 1.381 -1.019 -0.303 1.292 -1.047 34.9 -254.6 -139.9 12.7
C 0.651 1.811 -1.940 0.710 1.878 -1.920 9.7 -38.4 43.2 -0.6
O 1.119 1.056 -0.805 1.088 1.042 -0.817 -5.3 -5.9 9.3 0.1
H 2.124 -2.044 2.480 2.055 -2.017 2.575 -22.9 29.9 14.3 1.9
H 1.552 -0.178 2.635 1.572 -0.297 2.556 -14.6 -60.1 -13.6 4.0
H 0.552 -1.564 3.345 0.533 -1.496 3.352 0.6 -2.5 -0.1 -0.1
H -2.093 -1.777 -0.525 -1.997 -1.926 -0.479 -25.6 -38.9 -10.3 1.4
H -2.109 0.309 -1.772 -2.096 0.382 -1.810 30.9 -4.1 10.0 -0.1
H -0.603 -0.359 -2.281 -0.627 -0.415 -2.292 10.2 -4.1 -15.4 0.1
H -0.583 1.959 -0.409 -0.750 1.929 -0.292 -101.9 161.0 176.3 16.4
H 0.987 2.692 -1.797 0.982 2.919 -1.811 45.4 147.1 5.7 16.5
H 0.891 1.401 -2.789 0.877 1.441 -2.897 12.0 -54.4 -106.8 4.6

Sum of the work: 78.0 kcal/mol. Energy above the relaxed shape: 74.7 kcal/mol

## C#CCC(=O)NCC1CCC1

24
positions, relaxed positions, forces, work
C 3.690 -0.752 0.482 3.692 -0.792 0.485 19.1 -27.4 -17.9 0.5
C 3.023 0.052 1.056 3.025 0.034 1.056 -4.7 10.0 1.1 -0.1
C 2.189 1.000 1.709 2.172 1.006 1.732 -40.9 8.5 24.9 0.7
C 0.633 0.726 1.703 0.670 0.727 1.680 53.6 14.4 -7.9 1.1
O -0.125 1.548 2.172 -0.108 1.523 2.176 -6.6 -3.0 3.2 0.0
N 0.328 -0.410 1.091 0.298 -0.419 1.076 -43.8 -24.6 -11.7 0.9
C -1.094 -0.787 0.936 -1.091 -0.812 0.951 3.8 -22.7 26.7 0.5
C -1.669 -0.466 -0.428 -1.688 -0.487 -0.405 -43.0 -27.0 18.4 0.9
C -1.615 0.949 -0.961 -1.615 0.957 -0.948 -7.6 18.2 14.8 0.2
C -1.444 0.392 -2.347 -1.437 0.361 -2.362 1.9 -24.9 -35.1 0.7
C -0.966 -0.957 -1.709 -0.978 -0.956 -1.695 -50.4 0.3 -1.2 0.3
H 4.273 -1.486 -0.026 4.301 -1.507 -0.011 -1.1 3.4 2.2 0.0
H 2.441 1.087 2.753 2.439 1.076 2.785 4.2 -2.3 11.3 0.2
H 2.273 2.001 1.343 2.317 1.998 1.305 5.8 13.4 -13.1 0.4
H 1.043 -1.004 0.688 1.022 -0.999 0.689 -2.1 9.4 5.9 0.0
H -1.174 -1.899 1.144 -1.161 -1.884 1.142 2.3 26.9 -7.2 0.2
H -1.643 -0.272 1.768 -1.638 -0.289 1.734 10.2 -7.8 -20.9 0.4
H -2.777 -0.830 -0.410 -2.726 -0.829 -0.415 41.5 12.2 -3.3 1.1
H -2.462 1.594 -0.729 -2.461 1.613 -0.760 0.7 0.0 -3.8 0.1
H -0.721 1.444 -0.619 -0.703 1.449 -0.610 8.8 4.7 2.5 0.1
H -0.746 0.848 -3.050 -0.746 0.854 -3.040 -1.9 3.8 4.6 0.0
H -2.394 0.240 -2.873 -2.397 0.233 -2.860 3.4 2.4 4.9 0.0
H -1.266 -1.938 -2.093 -1.290 -1.899 -2.138 -3.8 8.7 -4.4 0.3
H 0.061 -0.977 -1.589 0.104 -0.960 -1.564 50.3 3.6 6.1 1.2

Sum of the work: 9.6 kcal/mol. Energy above the relaxed shape: 9.7 kcal/mol